Calculated heats of reaction (gas phase, 298.15 K, machine-learned potential, ±3 kJ/mol)

reaction: ΔH (kJ/mol)
O=NC(CCF)c1ccccc1 + chlorine, ClCl -> O=NC(CCF)c1cccc(Cl)c1 + hydrogen chloride, Cl: -121